Distorted molecules: calculated positions (Å) and forces (eV/Å, ±0.009); atoms in the order of the SMILES, hydrogens last

C=C(CO/C=C/[SiH3])C(F)F

Energy above the relaxed shape: 2.42 eV

atom,x (Å),y (Å),z (Å),Fx (eV/Å),Fy (eV/Å),Fz (eV/Å)
C1,1.88,-1.24,1.95,0.63,0.27,1.28
C2,1.48,-1.14,0.71,4.13,-6.14,-2.94
C3,0.51,-0.45,-0.06,-1.18,0.60,1.35
O4,-0.03,0.38,0.94,0.20,0.80,0.68
C5,-1.01,1.14,0.58,-2.20,2.31,-2.79
C6,-1.57,1.35,-0.67,3.31,-4.67,-0.93
Si7,-2.95,2.33,-1.17,0.47,3.77,0.54
C8,2.28,-2.21,-0.28,-1.75,-2.92,2.87
F9,2.70,-1.62,-1.33,0.81,1.18,-2.01
F10,1.33,-3.26,-0.77,1.41,2.06,1.00
H11,1.46,-0.48,2.57,-0.17,0.10,1.12
H12,2.66,-1.95,2.37,-1.14,1.08,-0.91
H13,-0.37,-1.09,-0.32,1.20,0.14,-1.01
H14,1.07,0.13,-0.80,-0.93,-0.17,-0.54
H15,-1.32,1.83,1.32,-0.28,0.27,1.25
H16,-1.10,0.56,-1.50,-1.34,2.21,1.90
H17,-2.55,3.50,-2.08,-0.02,-0.97,0.11
H18,-3.31,3.17,0.01,-0.20,-0.30,0.18
H19,-4.13,1.81,-1.70,-1.17,-1.14,-0.63
H20,3.14,-2.86,0.19,-1.78,1.56,-0.51

N/C=C(/O)C1CC1

Energy above the relaxed shape: 1.47 eV

atom,x (Å),y (Å),z (Å),Fx (eV/Å),Fy (eV/Å),Fz (eV/Å)
N1,-2.28,0.17,-0.59,6.69,1.66,1.36
C2,-1.42,-0.99,-0.26,-0.81,3.26,-0.70
C3,-0.10,-0.98,-0.11,1.22,-1.74,0.73
O4,0.50,-2.22,0.26,-4.53,-0.17,-2.86
C5,0.89,0.07,-0.33,-3.69,0.87,3.92
C6,0.54,1.45,0.19,-1.36,-2.61,2.06
C7,1.61,0.58,0.85,-4.73,-0.74,0.39
H8,-1.66,0.83,-1.18,-1.59,-1.20,1.39
H9,-3.00,-0.08,-1.13,-3.49,-1.49,-2.59
H10,-1.97,-1.81,-0.02,-1.07,-2.19,0.60
H11,1.24,-2.09,0.75,3.59,1.03,2.34
H12,1.35,-0.03,-1.18,3.01,-0.26,-4.96
H13,-0.42,1.55,0.70,0.38,-0.33,-0.14
H14,0.76,2.28,-0.33,1.25,2.22,-1.50
H15,1.40,0.09,1.77,-0.21,0.03,0.61
H16,2.50,0.92,0.73,5.35,1.65,-0.65